# Proton affinities, calculated (isolated molecules, 298.15 K, ±0.02 eV)

## CSCSCC(C)C

ion formed      atom  proton affinity (eV)
CSC[SH+]CC(C)C  S     8.837
C[SH+]CSCC(C)C  S     8.726

## CSCSCC(F)(F)F

ion formed         atom  proton affinity (eV)
C[SH+]CSCC(F)(F)F  S     8.520
CSC[SH+]CC(F)(F)F  S     8.208

## CSCSCC(N)=O

ion formed       atom  proton affinity (eV)
CSCSCC(N)=[OH+]  O     9.307
C[SH+]CSCC(N)=O  S     8.942
CSC[SH+]CC(N)=O  S     8.836

## CSCSCC1CC1

ion formed      atom  proton affinity (eV)
CSC[SH+]CC1CC1  S     8.840
C[SH+]CSCC1CC1  S     8.744

## CSCSCCN

ion formed    atom  proton affinity (eV)
CSCSCC[NH3+]  N     9.821
C[SH+]CSCCN   S     8.727

## CSCSCCO

ion formed   atom  proton affinity (eV)
C[SH+]CSCCO  S     8.878
CSC[SH+]CCO  S     8.820

## CSCSCF

ion formed  atom  proton affinity (eV)
C[SH+]CSCF  S     8.619
CSC[SH+]CF  S     8.263

## CSCSCN(C)C

ion formed      atom  proton affinity (eV)
CSCSC[NH+](C)C  N     10.090

## CSCSCOC(C)=O

ion formed        atom  proton affinity (eV)
C[SH+]CSCOC(C)=O  S     8.908
CSCSCOC(C)=[OH+]  O     8.699
CSC[SH+]COC(C)=O  S     8.593
CSCSC[OH+]C(C)=O  O     8.335

## CSCSCSC

ion formed   atom  proton affinity (eV)
CSCSC[SH+]C  S     8.761
CSC[SH+]CSC  S     8.688

## CSC[SiH3]

ion formed     atom  proton affinity (eV)
C[SH+]C[SiH3]  S     8.699

## CSCc1ccco1

ion formed      atom  proton affinity (eV)
C[SH+]Cc1ccco1  S     8.817